**Geometry, computed (gas phase, Å, at the energy minimum)**

**O=C([C@H]1CCc2snnc2OC1)[C@@]12NCCCC[C@H]1CCS2, C15H21N3O2S2**

43
O=C([C@H]1CCc2snnc2OC1)[C@@]12NCCCC[C@H]1CCS2
O -0.2541 -1.3453 -0.6009
C 0.1770 -0.2297 -0.3906
C -0.1420 0.9168 -1.3438
C 0.1853 0.5100 -2.7909
C -0.9060 -0.2928 -3.5022
C -2.0596 0.5871 -3.8879
S -2.9942 0.4350 -5.2919
N -3.8827 1.8294 -4.9898
N -3.5160 2.3874 -3.8882
C -2.5101 1.7238 -3.2564
O -2.0602 2.2545 -2.1006
C -1.6076 1.2938 -1.1469
C 1.1005 0.0943 0.7940
N 0.6151 1.3074 1.4185
C -0.5287 1.1344 2.3204
C -0.2208 0.4547 3.6575
C -0.2571 -1.0803 3.6567
C 0.1958 -1.7515 2.3574
C 1.4217 -1.0919 1.7215
C 2.3249 -2.0250 0.9254
C 3.4435 -1.1589 0.3509
S 2.7058 0.4679 -0.0300
H 0.4630 1.7785 -1.0699
H 1.1118 -0.0646 -2.7846
H 0.3795 1.4177 -3.3642
H -0.4883 -0.7387 -4.4050
H -1.2375 -1.1154 -2.8685
H -1.7409 1.7668 -0.1769
H -2.2423 0.4057 -1.2017
H 1.3798 1.7568 1.9082
H -0.9265 2.1321 2.5082
H -1.3079 0.5852 1.7851
H -0.9290 0.8172 4.4048
H 0.7610 0.8072 3.9838
H -1.2726 -1.4147 3.8753
H 0.3629 -1.4350 4.4825
H -0.6178 -1.7772 1.6364
H 0.4325 -2.7957 2.5713
H 2.0376 -0.6626 2.5224
H 1.7559 -2.5000 0.1285
H 2.7384 -2.8074 1.5629
H 3.8716 -1.5707 -0.5589
H 4.2386 -1.0064 1.0780

Rotational constants (GHz): 0.522, 0.133, 0.121

**O=C([C@H]1CN[C@@H]2SCO[C@H]21)n1cnc(OC(F)(F)F)n1, C9H9F3N4O3S**

29
O=C([C@H]1CN[C@@H]2SCO[C@H]21)n1cnc(OC(F)(F)F)n1
O -1.2954 2.1321 1.0829
C -0.4599 1.4668 0.5304
C 0.4968 0.5089 1.1869
C 0.6414 0.7537 2.7293
N 0.0452 -0.4000 3.4617
C -0.8975 -0.8873 2.4744
S -1.6066 -2.5398 2.4964
C -1.4910 -2.5577 0.6259
O -0.9768 -1.3136 0.1758
C -0.1019 -0.8990 1.1890
N -0.3596 1.5281 -0.8800
C -1.1794 2.1946 -1.7308
N -0.8222 1.9824 -2.9730
C 0.2450 1.1571 -2.8170
O 0.8814 0.7301 -3.9308
C 1.8931 -0.1751 -3.7992
F 2.9093 0.3070 -3.0991
F 2.3110 -0.4463 -5.0187
F 1.4874 -1.2981 -3.2265
N 0.5812 0.8411 -1.5945
H 1.4427 0.5349 0.6548
H 1.6817 0.8757 3.0168
H 0.0947 1.6548 2.9971
H 0.7564 -1.1097 3.6058
H -1.7003 -0.1521 2.3929
H -2.4746 -2.6962 0.1910
H -0.8222 -3.3708 0.3451
H 0.7191 -1.6195 1.2983
H -1.9992 2.7979 -1.3848

Rotational constants (GHz): 0.553, 0.184, 0.164